## Computed conformers (gas phase, atoms numbered as in the SMILES, hydrogens last, ±0.1 kcal/mol)

### CC(C)(CC(=O)O)c1cnccc1CNc1cccnn1

conformer,shape,ΔE (kcal/mol)
1,C1-C2-C4-C5 -68°; C2-C4-C5-O6 79°; C4-C5-O7-H30 -3°; C1-C2-C8-C9 11°; C12-C13-C14-N15 27°; hydrogen bond O7-H···N21 1.93 Å,0.00
2,C1-C2-C4-C5 -170°; C2-C4-C5-O6 92°; C4-C5-O7-H30 162°; C1-C2-C8-C9 27°; C12-C13-C14-N15 19°; hydrogen bond O7-H···N21 1.91 Å,2.15
3,C1-C2-C4-C5 -156°; C2-C4-C5-O6 105°; C4-C5-O7-H30 177°; C1-C2-C8-C9 -122°; C12-C13-C14-N15 74°,2.72
4,C1-C2-C4-C5 -63°; C2-C4-C5-O6 16°; C4-C5-O7-H30 -179°; C1-C2-C8-C9 135°; C12-C13-C14-N15 24°,2.95
5,C1-C2-C4-C5 51°; C2-C4-C5-O6 64°; C4-C5-O7-H30 -179°; C1-C2-C8-C9 -5°; C12-C13-C14-N15 81°,3.21

### C[C@@H](c1ccccc1)C(F)F

conformer,shape,ΔE (kcal/mol)
1,C1-C2-C3-C4 58°; C1-C2-C9-F10 63°,0.00
2,C1-C2-C3-C4 50°; C1-C2-C9-F10 -64°,0.78

### CN(c1cn([C@@H](F)O/C=N\O)cn1)c1nc2ccc(NO)cc2o1

conformer,shape,ΔE (kcal/mol)
1,C1-N2-C3-C4 176°; C4-N5-C6-F7 -63°; N5-C6-O8-C9 50°; C6-O8-C9-N10 44°; C9-N10-O11-H31 180°,0.00
2,C1-N2-C3-C4 179°; C4-N5-C6-F7 83°; N5-C6-O8-C9 176°; C6-O8-C9-N10 179°; C9-N10-O11-H31 -180°,0.07
3,C1-N2-C3-C4 175°; C4-N5-C6-F7 100°; N5-C6-O8-C9 -172°; C6-O8-C9-N10 -36°; C9-N10-O11-H31 177°,1.00
4,C1-N2-C3-C4 -178°; C4-N5-C6-F7 117°; N5-C6-O8-C9 52°; C6-O8-C9-N10 40°; C9-N10-O11-H31 -174°,1.08
5,C1-N2-C3-C4 -179°; C4-N5-C6-F7 80°; N5-C6-O8-C9 175°; C6-O8-C9-N10 179°; C9-N10-O11-H31 -180°,1.82

### NC[C@@H]1CN[C@@H](F)[C@H]1C/C=N/c1cc(F)cc(Br)c1

conformer,shape,ΔE (kcal/mol)
1,H20-N1-C2-C3 -75°; N1-C2-C3-C4 177°; C6-C8-C9-C10 -68°; C8-C9-C10-N11 -5°; C10-N11-C12-C13 -134°,0.00
2,H20-N1-C2-C3 63°; N1-C2-C3-C4 -68°; C6-C8-C9-C10 -62°; C8-C9-C10-N11 -10°; C10-N11-C12-C13 131°,0.41
3,H20-N1-C2-C3 -69°; N1-C2-C3-C4 -177°; C6-C8-C9-C10 -157°; C8-C9-C10-N11 31°; C10-N11-C12-C13 53°; hydrogen bond N1-H···N11 2.21 Å,0.87
4,H20-N1-C2-C3 60°; N1-C2-C3-C4 -69°; C6-C8-C9-C10 -175°; C8-C9-C10-N11 -108°; C10-N11-C12-C13 -135°,1.18
5,H20-N1-C2-C3 65°; N1-C2-C3-C4 63°; C6-C8-C9-C10 63°; C8-C9-C10-N11 93°; C10-N11-C12-C13 -137°,1.88

### NC[C@@H]1CN[C@H](F)[C@@H]1C/C=N\c1cc(F)cc(Br)c1

conformer,shape,ΔE (kcal/mol)
1,H20-N1-C2-C3 173°; N1-C2-C3-C4 -63°; C6-C8-C9-C10 171°; C8-C9-C10-N11 134°; C10-N11-C12-C13 66°,0.00
2,H20-N1-C2-C3 172°; N1-C2-C3-C4 -64°; C6-C8-C9-C10 175°; C8-C9-C10-N11 -107°; C10-N11-C12-C13 -103°,1.08
3,H20-N1-C2-C3 172°; N1-C2-C3-C4 -62°; C6-C8-C9-C10 173°; C8-C9-C10-N11 -98°; C10-N11-C12-C13 94°,1.24
4,H20-N1-C2-C3 77°; N1-C2-C3-C4 -70°; C6-C8-C9-C10 174°; C8-C9-C10-N11 128°; C10-N11-C12-C13 -119°,1.51
5,H20-N1-C2-C3 -54°; N1-C2-C3-C4 -67°; C6-C8-C9-C10 62°; C8-C9-C10-N11 99°; C10-N11-C12-C13 93°,2.00

### NC[C@@H]1CN[C@H](F)[C@H]1C/C=N/c1cc(F)cc(Br)c1

conformer,shape,ΔE (kcal/mol)
1,H20-N1-C2-C3 67°; N1-C2-C3-C4 -175°; C6-C8-C9-C10 -174°; C8-C9-C10-N11 -109°; C10-N11-C12-C13 -40°,0.00
2,H20-N1-C2-C3 69°; N1-C2-C3-C4 -178°; C6-C8-C9-C10 -179°; C8-C9-C10-N11 -110°; C10-N11-C12-C13 49°,0.57
3,H20-N1-C2-C3 -168°; N1-C2-C3-C4 -167°; C6-C8-C9-C10 -172°; C8-C9-C10-N11 12°; C10-N11-C12-C13 129°; hydrogen bond N1-H···N11 2.23 Å,0.66
4,H20-N1-C2-C3 -172°; N1-C2-C3-C4 -178°; C6-C8-C9-C10 52°; C8-C9-C10-N11 -114°; C10-N11-C12-C13 136°,1.21
5,H20-N1-C2-C3 -47°; N1-C2-C3-C4 -170°; C6-C8-C9-C10 -166°; C8-C9-C10-N11 11°; C10-N11-C12-C13 -47°,2.38